Vibrations, calculated (isolated molecules, harmonic)

**N#CC/C(=N\O)[N+](=O)[O-], C3H3N3O3**

Harmonic vibrations (cm^-1): 17, 45, 120, 254, 267, 308, 362, 385, 440, 479, 524, 615, 722, 767, 864, 928, 963, 1047, 1174, 1274, 1352, 1368, 1424, 1455, 1617, 1722, 2308, 3095, 3152, 3820
Zero-point energy: 196.6 kJ/mol
Entropy at 298.15 K (vibrations below 60 cm^-1 counted as 60): 385.5 J/(mol K)
Rotational constants (GHz): 1.926, 1.583, 0.977

**CS(=O)(=O)[C@H]1N[C@H](C=O)C[C@H]1C#N, C7H10N2O3S**

Harmonic vibrations (cm^-1): 24, 56, 79, 113, 134, 148, 188, 208, 232, 248, 310, 325, 363, 402, 480, 484, 521, 549, 598, 622, 634, 750, 780, 807, 867, 896, 952, 978, 980, 1002, 1046, 1060, 1082, 1134, 1143, 1178, 1196, 1250, 1286, 1305, 1324, 1336, 1357, 1359, 1366, 1381, 1408, 1459, 1460, 1468, 1501, 1785, 2297, 2947, 3035, 3060, 3062, 3071, 3107, 3165, 3169, 3183, 3546
Zero-point energy: 462.1 kJ/mol
Entropy at 298.15 K (vibrations below 60 cm^-1 counted as 60): 474.5 J/(mol K)
Rotational constants (GHz): 1.163, 0.570, 0.436

**CS(=O)(=O)[C@H]1N[C@@H](C=O)C[C@H]1C#N, C7H10N2O3S**

Harmonic vibrations (cm^-1): 42, 64, 86, 111, 126, 177, 192, 211, 243, 259, 294, 326, 360, 369, 480, 482, 526, 539, 601, 632, 664, 754, 766, 788, 871, 904, 936, 976, 983, 1037, 1053, 1057, 1090, 1122, 1172, 1185, 1208, 1262, 1288, 1297, 1324, 1330, 1353, 1356, 1369, 1380, 1408, 1460, 1461, 1468, 1506, 1787, 2297, 2939, 3007, 3061, 3065, 3073, 3092, 3149, 3163, 3187, 3495
Zero-point energy: 462.1 kJ/mol
Entropy at 298.15 K (vibrations below 60 cm^-1 counted as 60): 471.1 J/(mol K)
Rotational constants (GHz): 1.028, 0.735, 0.526

**CS(=O)(=O)[C@H]1N[C@@H](C=O)C[C@@H]1C#N, C7H10N2O3S**

Harmonic vibrations (cm^-1): 62, 78, 91, 129, 132, 158, 208, 215, 234, 264, 289, 326, 353, 370, 426, 495, 528, 547, 610, 660, 739, 752, 794, 830, 837, 860, 933, 971, 976, 990, 1008, 1053, 1091, 1117, 1165, 1185, 1230, 1238, 1259, 1279, 1332, 1333, 1352, 1354, 1365, 1376, 1405, 1457, 1462, 1476, 1503, 1775, 2296, 2958, 3017, 3056, 3095, 3096, 3101, 3155, 3163, 3173, 3556
Zero-point energy: 462.6 kJ/mol
Entropy at 298.15 K (vibrations below 60 cm^-1 counted as 60): 468.2 J/(mol K)
Rotational constants (GHz): 0.965, 0.716, 0.500

**N#CCCC(=O)/C=C/O, C6H7NO2**

Harmonic vibrations (cm^-1): 50, 66, 87, 120, 184, 225, 263, 348, 366, 452, 530, 536, 561, 723, 781, 829, 939, 960, 1012, 1034, 1047, 1110, 1158, 1186, 1276, 1316, 1327, 1334, 1393, 1427, 1467, 1478, 1670, 1750, 2298, 3045, 3085, 3086, 3132, 3171, 3222, 3808
Zero-point energy: 322.1 kJ/mol
Entropy at 298.15 K (vibrations below 60 cm^-1 counted as 60): 408.1 J/(mol K)
Rotational constants (GHz): 6.547, 0.568, 0.526